**Proton affinities of CC1(C(=O)OCC(=O)C2CCCC2)CC(S)SC([N+](=O)[O-])C1, calculated (gas phase, 298.15 K, ±3 kJ/mol)**

ion formed: atom; proton affinity (kJ/mol)
- CC1(C(=[OH+])OCC(=O)C2CCCC2)CC(S)SC([N+](=O)[O-])C1: O; 871.5
- CC1(C(=O)OCC(=[OH+])C2CCCC2)CC(S)SC([N+](=O)[O-])C1: O; 869.6
- CC1(C(=O)OCC(=O)C2CCCC2)CC(S)[SH+]C([N+](=O)[O-])C1: S; 823.1
- CC1(C(=O)OCC(=O)C2CCCC2)CC([SH2+])SC([N+](=O)[O-])C1: S; 799.0